Bond dissociation enthalpy by substituent (calculated, gas phase, 298.15 K, ±0.6 kcal/mol):

substituent	molecule	product	bond dissociation enthalpy (kcal/mol)
carbamoyl	CS(=O)(=O)c1cccc2cc(C(N)=O)[nH]c12	CS(=O)(=O)c1[c]ccc2cc(C(N)=O)[nH]c12 + [H]	114.8
methylsulfonyl	CS(=O)(=O)c1cc2cccc(S(C)(=O)=O)c2[nH]1	CS(=O)(=O)c1cc2cc[c]c(S(C)(=O)=O)c2[nH]1 + [H]	114.8
trifluoromethyl	CS(=O)(=O)c1cccc2cc(C(F)(F)F)[nH]c12	CS(=O)(=O)c1[c]ccc2cc(C(F)(F)F)[nH]c12 + [H]	114.8
bromo	CS(=O)(=O)c1cccc2cc(Br)[nH]c12	CS(=O)(=O)c1[c]ccc2cc(Br)[nH]c12 + [H]	114.8
acetamido	CC(=O)Nc1cc2cccc(S(C)(=O)=O)c2[nH]1	CC(=O)Nc1cc2cc[c]c(S(C)(=O)=O)c2[nH]1 + [H]	114.9
nitro	CS(=O)(=O)c1cccc2cc([N+](=O)[O-])[nH]c12	CS(=O)(=O)c1[c]ccc2cc([N+](=O)[O-])[nH]c12 + [H]	114.8
ethynyl	C#Cc1cc2cccc(S(C)(=O)=O)c2[nH]1	C#Cc1cc2cc[c]c(S(C)(=O)=O)c2[nH]1 + [H]	114.7
aminomethyl	CS(=O)(=O)c1cccc2cc(CN)[nH]c12	CS(=O)(=O)c1[c]ccc2cc(CN)[nH]c12 + [H]	114.8
cyclopropyl	CS(=O)(=O)c1cccc2cc(C3CC3)[nH]c12	CS(=O)(=O)c1[c]ccc2cc(C3CC3)[nH]c12 + [H]	114.7
methylthio	CSc1cc2cccc(S(C)(=O)=O)c2[nH]1	CSc1cc2cc[c]c(S(C)(=O)=O)c2[nH]1 + [H]	114.6
methoxy	COc1cc2cccc(S(C)(=O)=O)c2[nH]1	COc1cc2cc[c]c(S(C)(=O)=O)c2[nH]1 + [H]	114.8
fluoro	CS(=O)(=O)c1cccc2cc(F)[nH]c12	CS(=O)(=O)c1[c]ccc2cc(F)[nH]c12 + [H]	114.8